Calculated bond strengths (isolated molecules, 298.15 K, from a machine-learned potential, ±0.5 kcal/mol)

**C#CC1CC(=O)N(F)C1**

bond: radicals formed | bond dissociation enthalpy (kcal/mol)
F-N: C#CC1C[N]C(=O)C1 + fluorine atom, [F] | 69.8
C-H: C#C[C]1CC(=O)N(F)C1 + hydrogen atom, [H] | 87.4
C-H: C#CC1[CH]C(=O)N(F)C1 + hydrogen atom, [H] | 96.2
C-H: C#CC1[CH]N(F)C(=O)C1 + hydrogen atom, [H] | 97.1
C-C: [C]#C + O=C1C[CH]CN1F | 122.7
C-H: [C]#CC1CC(=O)N(F)C1 + hydrogen atom, [H] | 133.9

**C#CC1CC(=O)N(O)C1**

N-O: C#CC1C[N]C(=O)C1 + hydroxyl radical, [OH] | 69.4
O-H: C#CC1CC(=O)N([O])C1 + hydrogen atom, [H] | 80.3
C-H: C#C[C]1CC(=O)N(O)C1 + hydrogen atom, [H] | 87.1
C-H: C#CC1[CH]N(O)C(=O)C1 + hydrogen atom, [H] | 94.5
C-H: C#CC1[CH]C(=O)N(O)C1 + hydrogen atom, [H] | 96.0
C-C: [C]#C + O=C1C[CH]CN1O | 122.6
C-H: [C]#CC1CC(=O)N(O)C1 + hydrogen atom, [H] | 133.8

**C#CC1CNC(=O)C1**

C-H: C#C[C]1CNC(=O)C1 + hydrogen atom, [H] | 86.4
C-H: C#CC1[CH]NC(=O)C1 + hydrogen atom, [H] | 94.2
C-H: C#CC1[CH]C(=O)NC1 + hydrogen atom, [H] | 97.2
N-H: C#CC1C[N]C(=O)C1 + hydrogen atom, [H] | 108.2
C-C: [C]#C + O=C1C[CH]CN1 | 122.2
C-H: [C]#CC1CNC(=O)C1 + hydrogen atom, [H] | 133.6

**C#CN1CC(F)CC1=O**

C-H: C#CN1[CH]C(F)CC1=O + hydrogen atom, [H] | 93.9
C-H: C#CN1CC(F)[CH]C1=O + hydrogen atom, [H] | 97.4
C-H: C#CN1C[C](F)CC1=O + hydrogen atom, [H] | 100.4
C-F: C#CN1C[CH]CC1=O + fluorine atom, [F] | 111.8
C-N: [C]#C + O=C1CC(F)C[N]1 | 123.4
C-H: [C]#CN1CC(F)CC1=O + hydrogen atom, [H] | 123.8

**C#CN1CC(O)CC1=O**

C-O: C#CN1C[CH]CC1=O + hydroxyl radical, [OH] | 93.4
C-H: C#CN1[CH]C(O)CC1=O + hydrogen atom, [H] | 94.2
C-H: C#CN1C[C](O)CC1=O + hydrogen atom, [H] | 95.1
C-H: C#CN1CC(O)[CH]C1=O + hydrogen atom, [H] | 96.4
O-H: C#CN1CC([O])CC1=O + hydrogen atom, [H] | 106.6
C-H: [C]#CN1CC(O)CC1=O + hydrogen atom, [H] | 123.0
C-N: [C]#C + O=C1CC(O)C[N]1 | 123.4

**C#CN1CCCC1=O**

C-H: C#CN1[CH]CCC1=O + hydrogen atom, [H] | 94.6
C-H: C#CN1CC[CH]C1=O + hydrogen atom, [H] | 94.6
C-H: C#CN1C[CH]CC1=O + hydrogen atom, [H] | 98.2
C-H: [C]#CN1CCCC1=O + hydrogen atom, [H] | 122.9
C-N: [C]#C + O=C1CCC[N]1 | 123.5